Computed conformers (isolated molecules, atoms numbered as in the SMILES, hydrogens last, machine-learned potential, ±0.1 kcal/mol):

C#CC/C=C\N(C)CNC(C)=O

| conformer | shape | energy above the lowest (kcal/mol) |
| --- | --- | --- |
| 1 | C2-C3-C4-C5 -90°; C4-C5-N6-C7 178°; C5-N6-C8-N9 60°; N6-C8-N9-C10 95°; C8-N9-C10-C11 178° | 0.00 |
| 2 | C2-C3-C4-C5 -134°; C4-C5-N6-C7 4°; C5-N6-C8-N9 -77°; N6-C8-N9-C10 -96°; C8-N9-C10-C11 175° | 2.12 |
| 3 | C2-C3-C4-C5 -147°; C4-C5-N6-C7 156°; C5-N6-C8-N9 67°; N6-C8-N9-C10 100°; C8-N9-C10-C11 -173° | 2.56 |
| 4 | C2-C3-C4-C5 -112°; C4-C5-N6-C7 -148°; C5-N6-C8-N9 74°; N6-C8-N9-C10 -155°; C8-N9-C10-C11 -180° | 3.61 |

C#CC/C=C/N(C)COC(F)(F)F

| conformer | shape | energy above the lowest (kcal/mol) |
| --- | --- | --- |
| 1 | C2-C3-C4-C5 1°; C4-C5-N6-C7 8°; C5-N6-C8-O9 -76°; N6-C8-O9-C10 -174°; C8-O9-C10-F11 -58° | 0.00 |
| 2 | C2-C3-C4-C5 3°; C4-C5-N6-C7 8°; C5-N6-C8-O9 -76°; N6-C8-O9-C10 179°; C8-O9-C10-F11 -60° | 0.03 |
| 3 | C2-C3-C4-C5 -118°; C4-C5-N6-C7 7°; C5-N6-C8-O9 -75°; N6-C8-O9-C10 180°; C8-O9-C10-F11 61° | 0.60 |
| 4 | C2-C3-C4-C5 125°; C4-C5-N6-C7 8°; C5-N6-C8-O9 -75°; N6-C8-O9-C10 180°; C8-O9-C10-F11 -180° | 0.74 |
| 5 | C2-C3-C4-C5 -125°; C4-C5-N6-C7 -7°; C5-N6-C8-O9 92°; N6-C8-O9-C10 -68°; C8-O9-C10-F11 -45° | 1.00 |

C#CC/C=C\N(C)COC(F)(F)F

| conformer | shape | energy above the lowest (kcal/mol) |
| --- | --- | --- |
| 1 | C2-C3-C4-C5 100°; C4-C5-N6-C7 154°; C5-N6-C8-O9 -71°; N6-C8-O9-C10 174°; C8-O9-C10-F11 59° | 0.00 |
| 2 | C2-C3-C4-C5 86°; C4-C5-N6-C7 6°; C5-N6-C8-O9 -81°; N6-C8-O9-C10 -176°; C8-O9-C10-F11 -60° | 0.61 |
| 3 | C2-C3-C4-C5 -142°; C4-C5-N6-C7 156°; C5-N6-C8-O9 -70°; N6-C8-O9-C10 157°; C8-O9-C10-F11 -63° | 0.74 |
| 4 | C2-C3-C4-C5 153°; C4-C5-N6-C7 -149°; C5-N6-C8-O9 -83°; N6-C8-O9-C10 -166°; C8-O9-C10-F11 -177° | 1.07 |

C#CC/C=C/N(C)CSC

| conformer | shape | energy above the lowest (kcal/mol) |
| --- | --- | --- |
| 1 | C2-C3-C4-C5 5°; C4-C5-N6-C7 7°; C5-N6-C8-S9 -82°; N6-C8-S9-C10 73° | 0.00 |
| 2 | C2-C3-C4-C5 119°; C4-C5-N6-C7 6°; C5-N6-C8-S9 -84°; N6-C8-S9-C10 71° | 0.56 |
| 3 | C2-C3-C4-C5 -118°; C4-C5-N6-C7 6°; C5-N6-C8-S9 -85°; N6-C8-S9-C10 71° | 0.87 |
| 4 | C2-C3-C4-C5 -4°; C4-C5-N6-C7 -9°; C5-N6-C8-S9 -64°; N6-C8-S9-C10 -63° | 2.28 |
| 5 | C2-C3-C4-C5 2°; C4-C5-N6-C7 9°; C5-N6-C8-S9 -76°; N6-C8-S9-C10 -175° | 2.33 |

C#CC/C=C\N(C)CSC

| conformer | shape | energy above the lowest (kcal/mol) |
| --- | --- | --- |
| 1 | C2-C3-C4-C5 -102°; C4-C5-N6-C7 -160°; C5-N6-C8-S9 77°; N6-C8-S9-C10 -76° | 0.00 |
| 2 | C2-C3-C4-C5 92°; C4-C5-N6-C7 0°; C5-N6-C8-S9 -90°; N6-C8-S9-C10 70° | 0.13 |
| 3 | C2-C3-C4-C5 -75°; C4-C5-N6-C7 -4°; C5-N6-C8-S9 -94°; N6-C8-S9-C10 64° | 0.44 |
| 4 | C2-C3-C4-C5 -147°; C4-C5-N6-C7 1°; C5-N6-C8-S9 -89°; N6-C8-S9-C10 70° | 0.86 |

C#CC/C=C\N(C)Cc1ccc(C#N)cc1

| conformer | shape | energy above the lowest (kcal/mol) |
| --- | --- | --- |
| 1 | C2-C3-C4-C5 -102°; C4-C5-N6-C7 -161°; C5-N6-C8-C9 66°; N6-C8-C9-C10 -86° | 0.00 |
| 2 | C2-C3-C4-C5 -104°; C4-C5-N6-C7 -169°; C5-N6-C8-C9 -141°; N6-C8-C9-C10 16° | 0.00 |
| 3 | C2-C3-C4-C5 69°; C4-C5-N6-C7 9°; C5-N6-C8-C9 77°; N6-C8-C9-C10 94° | 0.91 |